# Electron affinities of radicals, computed (gas phase, 298.15 K, ±0.5 kcal/mol)

radical: anion; electron affinity (kcal/mol)
[C]#CC1COC(NC(C)=O)C1: [C-]#CC1COC(NC(C)=O)C1; 84.6
C#CC1COC([N]C(C)=O)C1: C#CC1COC([N-]C(C)=O)C1; 70.7
C#CC1COC(NC([CH2])=O)C1: C#CC1COC(NC([CH2-])=O)C1; 41.6
[C]#CC1COC(OC(C)=O)C1: [C-]#CC1COC(OC(C)=O)C1; 75.0
C#CC1COC(OC([CH2])=O)C1: C#CC1COC(OC([CH2-])=O)C1; 46.6
[C]#CC1COC(OO)C1: [C-]#CC1COC(OO)C1; 75.9
C#CC1COC(O[O])C1: C#CC1COC(O[O-])C1; 40.8
[C]#CC1COC(S(C)(=O)=O)C1: [C-]#CC1COC(S(C)(=O)=O)C1; 78.0
C#CC1CO[C](S(C)(=O)=O)C1: C#CC1CO[C-](S(C)(=O)=O)C1; 40.8
C#CC1COC(S([CH2])(=O)=O)C1: C#CC1COC(S([CH2-])(=O)=O)C1; 54.8
[C]#CC1COC(S)C1: [C-]#CC1COC(S)C1; 74.2
C#CC1COC([S])C1: C#CC1COC([S-])C1; 56.7
[C]#CC1COC([N+](=O)[O-])C1: [C-]#CC1COC([N+](=O)[O-])C1; 79.6